Tautomeric equilibria, computed (isolated molecules, 298.15 K, ±0.02 eV)

tautomer A	tautomer B	ΔH (A to B) (eV)	ΔG (A to B) (eV)
C#CCOC(=O)NCC(C)C	C#CCOC(O)=NCC(C)C	0.834	0.844
CC(C)COC(=O)NCCl	CC(C)COC(O)=NCCl	0.821	0.834
O=c1cc(-c2ccncc2)[nH]c(=O)[nH]1	O=c1cc(-c2ccncc2)nc(O)[nH]1	0.384	0.396
O=c1cc(-c2ccncc2)[nH]c(=O)[nH]1	Oc1cc(-c2ccncc2)nc(O)n1	0.407	0.427
O=c1cc(-c2ccncc2)[nH]c(=O)[nH]1	O=c1nc(-c2ccncc2)cc(O)[nH]1	0.802	0.804
O=c1cc(-c2ccncc2)[nH]c(=O)[nH]1	O=c1cc(-c2ccncc2)[nH]c(O)n1	0.749	0.747
O=C(S)C=CC(O)Oc1ccccc1	OC(=S)C=CC(O)Oc1ccccc1	0.123	0.146
Cc1cc([N+](=O)[O-])n[nH]1	CC1=CC([N+](=O)[O-])N=N1	1.247	1.252
Cc1cc([N+](=O)[O-])n[nH]1	CC1=CC(=[N+]([O-])O)N=N1	1.057	1.087
CC(=O)c1ccc2nc(Br)[nH]c2c1	CC(O)=c1ccc2c(c1)N=C(Br)N=2	1.258	1.239
CC(=O)c1ccc2nc(Br)[nH]c2c1	C=C(O)C1C=CC2=NC(Br)=NC2=C1	1.987	1.991
CC(=O)c1ccc2nc(Br)[nH]c2c1	C=C(O)c1ccc2nc(Br)[nH]c2c1	0.552	0.564
CC(=O)c1ccc2nc(Br)[nH]c2c1	CC(=O)C1C=CC2=NC(Br)=NC2=C1	1.499	1.480